**Computed reaction thermochemistry (gas phase, 298.15 K, from a machine-learned potential, ±2 kJ/mol)**

reaction: heat of reaction (kJ/mol) | ΔG (kJ/mol) | log10 K
O=C(S)CC1CCC1 + methane, C → CC(=O)S + methylcyclobutane, CC1CCC1: 13 | 2 | -0.3
O=C(S)CC1CCC1 + chlorine, ClCl → O=C(S)C(Cl)C1CCC1 + hydrogen chloride, Cl: -118 | -114 | 20.0
O=C(S)CC1CCC1 + hydrogen, [H][H] → CCCCCC(=O)S: -142 | -113 | 19.7
O=C(S)CC1CCC1 + chlorine, ClCl → O=C(S)CC1CCC1Cl + hydrogen chloride, Cl: -136 | -134 | 23.4
O=C(S)CC1CCC1 + methane, C → ethylcyclobutane, CCC1CCC1 + O=CS: 43 | 36 | -6.2
O=C(S)CC1CCC1 + hydrogen, [H][H] → CCC(C)CC(=O)S: -147 | -116 | 20.3
Nc1n[nH]cc1Cl + chlorine, ClCl → Nc1n[nH]c(Cl)c1Cl + hydrogen chloride, Cl: -109 | -108 | 18.8
Nc1n[nH]cc1Cl + nitric acid, O[N+](=O)[O-] → Nc1n[nH]c([N+](=O)[O-])c1Cl + water, O: -102 | -96 | 16.8
NC1CNCCO1 + chlorine, ClCl → NC1OCCNC1Cl + hydrogen chloride, Cl: -126 | -124 | 21.6
NC1CNCCO1 + chlorine, ClCl → NC1(Cl)CNCCO1 + hydrogen chloride, Cl: -150 | -147 | 25.8
O=COC[SiH3] + hydrogen peroxide, OO → O=C(O)OC[SiH3] + water, O: -339 | -333 | 58.4
O=COC[SiH3] + chlorine, ClCl → O=COC([SiH3])Cl + hydrogen chloride, Cl: -117 | -111 | 19.5
O=COC[SiH3] + water, O → formic acid, O=CO + OC[SiH3]: 21 | 16 | -2.8
oxiranylbenzene, c1ccc(C2CO2)cc1 + chlorine, ClCl → Clc1cccc(C2CO2)c1 + hydrogen chloride, Cl: -123 | -121 | 21.2
oxiranylbenzene, c1ccc(C2CO2)cc1 + nitric acid, O[N+](=O)[O-] → O=[N+]([O-])c1cccc(C2CO2)c1 + water, O: -127 | -121 | 21.2
oxiranylbenzene, c1ccc(C2CO2)cc1 + chlorine, ClCl → ClC1OC1c1ccccc1 + hydrogen chloride, Cl: -129 | -128 | 22.3
oxiranylbenzene, c1ccc(C2CO2)cc1 + chlorine, ClCl → ClC1(c2ccccc2)CO1 + hydrogen chloride, Cl: -126 | -122 | 21.4
oxiranylbenzene, c1ccc(C2CO2)cc1 + nitric acid, O[N+](=O)[O-] → O=[N+]([O-])c1ccccc1C1CO1 + water, O: -118 | -111 | 19.4
oxiranylbenzene, c1ccc(C2CO2)cc1 + water, O → OCC(O)c1ccccc1: -92 | -47 | 8.3
oxiranylbenzene, c1ccc(C2CO2)cc1 + chlorine, ClCl → Clc1ccccc1C1CO1 + hydrogen chloride, Cl: -122 | -120 | 21.0
C=CC(=N)CCCl + methane, C → C=CC(=N)CC + chloromethane, CCl: 20 | 16 | -2.7
C=CC(=N)CCCl + hydrogen bromide, Br → N=C(CCCl)CCBr: -59 | -15 | 2.6
C=CC(=N)CCCl + hydrogen bromide, Br → CC(Br)C(=N)CCCl: -64 | -18 | 3.2
C=CC(=N)CCCl + 1,3-butadiene, C=CC=C → N=C(CCCl)C1CC=CCC1: -154 | -93 | 16.3
C=CC(=N)CCCl + water, O → N=C(CCO)CCCl: -25 | 22 | -3.8
C=CC(=N)CCCl + hydrogen chloride, Cl → N=C(CCCl)CCCl: -50 | -6 | 1.1
C=CC(=N)CCCl + chlorine, ClCl → C=CC(=N)CC(Cl)Cl + hydrogen chloride, Cl: -108 | -105 | 18.4
C=CC(=N)CCCl + chlorine, ClCl → C=CC(=N)C(Cl)CCl + hydrogen chloride, Cl: -111 | -108 | 18.8